Calculated positions (Å), relaxed molecules. Atoms in the order of the SMILES, hydrogens last

# C=C(C#N)CO/C=C/P(C)C

{"atoms": ["C", "C", "C", "N", "C", "O", "C", "C", "P", "C", "C", "H", "H", "H", "H", "H", "H", "H", "H", "H", "H", "H", "H"],
 "positions": [[3.768, -1.2, -1.465], [2.511, -1.644, -1.544], [2.197, -2.83, -2.289], [1.899, -3.782, -2.878], [1.328, -0.986, -0.893], [1.77, 0.165, -0.214], [0.818, 0.876, 0.434], [-0.495, 0.624, 0.506], [-1.543, 1.751, 1.454], [-2.851, 2.078, 0.203], [-2.453, 0.533, 2.485], [3.99, -0.308, -0.903], [4.569, -1.727, -1.96], [0.587, -0.72, -1.654], [0.854, -1.683, -0.195], [1.258, 1.735, 0.923], [-0.932, -0.239, 0.014], [-3.245, 1.155, -0.226], [-3.668, 2.625, 0.673], [-2.442, 2.696, -0.595], [-3.258, 1.044, 3.014], [-2.883, -0.27, 1.884], [-1.779, 0.103, 3.224]]}

Angles: C1–C2–C3 121°, C1–C2–C5 125°, C3–C2–C5 114°, C2–C3–N4 178°, C2–C5–O6 109°, C5–O6–C7 116°, O6–C7–C8 128°, C7–C8–P9 119°, C8–P9–C10 100°, C8–P9–C11 100°, C10–P9–C11 98°

C7=C8 E: O6 and P9 on opposite sides

# CC[C@@H]1O[C@@H]1c1ccccc1

{"atoms": ["C", "C", "C", "O", "C", "C", "C", "C", "C", "C", "C", "H", "H", "H", "H", "H", "H", "H", "H", "H", "H", "H", "H"],
 "positions": [[1.568, 0.104, 2.285], [1.415, 1.169, 1.206], [2.018, 0.705, -0.085], [1.646, 1.393, -1.283], [1.234, 0.033, -1.135], [-0.221, -0.235, -1.005], [-0.657, -1.549, -0.835], [-2.01, -1.829, -0.695], [-2.942, -0.797, -0.735], [-2.514, 0.512, -0.92], [-1.158, 0.795, -1.054], [1.045, -0.809, 2.002], [2.617, -0.145, 2.447], [1.158, 0.446, 3.233], [1.908, 2.094, 1.511], [0.363, 1.401, 1.049], [3.077, 0.463, -0.043], [1.767, -0.658, -1.781], [0.067, -2.354, -0.809], [-2.337, -2.85, -0.557], [-3.996, -1.014, -0.629], [-3.235, 1.316, -0.961], [-0.813, 1.807, -1.202]]}

Angles: C1–C2–C3 111°, C2–C3–O4 118°, C2–C3–C5 123°, O4–C3–C5 59°, C3–O4–C5 62°, C3–C5–O4 59°, C3–C5–C6 123°, O4–C5–C6 118°, C5–C6–C7 119°, C5–C6–C11 121°, C7–C6–C11 119°, C6–C7–C8 120°, C7–C8–C9 120°, C8–C9–C10 120°, C9–C10–C11 120°, C6–C11–C10 120°

# c1ccc(C[SiH2]OCc2ccncc2)cc1

{"atoms": ["C", "C", "C", "C", "C", "Si", "O", "C", "C", "C", "C", "N", "C", "C", "C", "C", "H", "H", "H", "H", "H", "H", "H", "H", "H", "H", "H", "H", "H", "H", "H"],
 "positions": [[2.135, -1.811, -0.926], [1.657, -1.597, -2.215], [0.298, -1.404, -2.434], [-0.609, -1.426, -1.371], [-2.063, -1.116, -1.594], [-2.32, 0.736, -1.678], [-1.708, 1.487, -0.355], [-0.332, 1.772, -0.192], [0.125, 1.479, 1.209], [1.478, 1.558, 1.528], [1.882, 1.28, 2.825], [1.043, 0.935, 3.809], [-0.25, 0.868, 3.492], [-0.756, 1.128, 2.222], [-0.119, -1.653, -0.085], [1.24, -1.843, 0.139], [3.191, -1.956, -0.754], [2.343, -1.578, -3.05], [-0.065, -1.229, -3.439], [-2.672, -1.526, -0.788], [-2.42, -1.555, -2.53], [-3.755, 1.067, -1.708], [-1.64, 1.244, -2.891], [0.282, 1.193, -0.887], [-0.166, 2.832, -0.407], [2.213, 1.816, 0.776], [2.93, 1.331, 3.092], [-0.92, 0.589, 4.295], [-1.815, 1.055, 2.021], [-0.806, -1.668, 0.751], [1.599, -2.006, 1.146]]}

Angles: C2–C1–C16 119°, C1–C2–C3 120°, C2–C3–C4 121°, C3–C4–C5 121°, C3–C4–C15 118°, C5–C4–C15 121°, C4–C5–Si6 110°, C5–Si6–O7 111°, Si6–O7–C8 123°, O7–C8–C9 111°, C8–C9–C10 120°, C8–C9–C14 122°, C10–C9–C14 118°, C9–C10–C11 119°, C10–C11–N12 124°, C11–N12–C13 116°, N12–C13–C14 124°, C9–C14–C13 119°, C4–C15–C16 121°, C1–C16–C15 120°

# CC(=O)N(C=O)C(=O)O

{"atoms": ["C", "C", "O", "N", "C", "O", "C", "O", "O", "H", "H", "H", "H", "H"],
 "positions": [[-0.114, -0.064, -1.949], [-0.651, 0.179, -0.575], [-1.802, 0.555, -0.427], [0.177, -0.027, 0.546], [1.529, -0.455, 0.449], [2.105, -0.679, -0.579], [-0.281, 0.179, 1.916], [0.461, -0.019, 2.831], [-1.52, 0.582, 2.044], [-0.925, 0.147, -2.637], [0.742, 0.574, -2.149], [0.231, -1.088, -2.057], [1.97, -0.551, 1.442], [-1.922, 0.669, 1.144]]}

Angles: C1–C2–O3 120°, C1–C2–N4 120°, O3–C2–N4 120°, C2–N4–C5 123°, C2–N4–C7 123°, C5–N4–C7 114°, N4–C5–O6 125°, N4–C7–O8 120°, N4–C7–O9 116°, O8–C7–O9 124°

# CN(C)[C@@](O)(C#N)C[S@@](C)=O

{"atoms": ["C", "N", "C", "C", "O", "C", "N", "C", "S", "C", "O", "H", "H", "H", "H", "H", "H", "H", "H", "H", "H", "H", "H"],
 "positions": [[1.478, -0.98, 0.0], [0.364, -0.355, 0.706], [0.6, -0.442, 2.147], [0.103, 1.016, 0.287], [-0.864, 1.609, 1.091], [1.342, 1.85, 0.44], [2.356, 2.402, 0.51], [-0.308, 1.111, -1.195], [-1.92, 0.384, -1.613], [-1.516, -1.361, -1.597], [-2.821, 0.615, -0.443], [2.433, -0.475, 0.191], [1.561, -2.01, 0.34], [1.306, -1.0, -1.073], [-0.237, -0.012, 2.685], [1.521, 0.077, 2.445], [0.694, -1.492, 2.411], [-1.727, 1.263, 0.79], [-0.424, 2.168, -1.427], [0.43, 0.693, -1.877], [-1.168, -1.634, -0.606], [-0.764, -1.557, -2.361], [-2.44, -1.873, -1.852]]}

Angles: C1–N2–C3 109°, C1–N2–C4 114°, C3–N2–C4 112°, N2–C4–O5 111°, N2–C4–C6 110°, N2–C4–C8 112°, O5–C4–C6 106°, O5–C4–C8 110°, C6–C4–C8 106°, C4–C6–N7 174°, C4–C8–S9 116°, C8–S9–C10 101°, C8–S9–O11 107°, C10–S9–O11 106°

# N#CC[C@H]1CC[C@@H](CCl)CC1

{"atoms": ["N", "C", "C", "C", "C", "C", "C", "C", "Cl", "C", "C", "H", "H", "H", "H", "H", "H", "H", "H", "H", "H", "H", "H", "H", "H"],
 "positions": [[0.225, -2.289, 2.864], [0.389, -1.151, 2.749], [0.58, 0.288, 2.553], [0.33, 0.703, 1.098], [1.324, 0.042, 0.146], [1.074, 0.46, -1.299], [-0.36, 0.173, -1.75], [-0.656, -1.313, -1.881], [0.343, -2.075, -3.156], [-1.352, 0.82, -0.777], [-1.107, 0.41, 0.674], [1.599, 0.539, 2.851], [-0.099, 0.814, 3.223], [0.485, 1.786, 1.054], [2.343, 0.305, 0.434], [1.246, -1.045, 0.244], [1.778, -0.039, -1.963], [1.25, 1.535, -1.394], [-0.508, 0.615, -2.737], [-1.691, -1.474, -2.17], [-0.456, -1.866, -0.968], [-2.377, 0.575, -1.066], [-1.253, 1.905, -0.861], [-1.306, -0.657, 0.804], [-1.802, 0.939, 1.329]]}

Angles: N1–C2–C3 178°, C2–C3–C4 112°, C3–C4–C5 112°, C3–C4–C11 111°, C5–C4–C11 111°, C4–C5–C6 111°, C5–C6–C7 112°, C6–C7–C8 113°, C6–C7–C10 110°, C8–C7–C10 110°, C7–C8–Cl9 112°, C7–C10–C11 113°, C4–C11–C10 111°

C7 [C@@H]: H19, C8, C10 clockwise seen from C6

# CC#CC/C=C/Br

{"atoms": ["C", "C", "C", "C", "C", "C", "Br", "H", "H", "H", "H", "H", "H", "H"],
 "positions": [[-1.175, 0.772, 2.489], [-0.241, 0.493, 1.402], [0.539, 0.267, 0.511], [1.472, -0.017, -0.578], [0.829, -0.568, -1.822], [-0.473, -0.789, -1.94], [-1.236, -1.481, -3.518], [-2.193, 0.524, 2.197], [-0.923, 0.187, 3.372], [-1.147, 1.826, 2.761], [2.228, -0.726, -0.23], [2.015, 0.895, -0.837], [1.492, -0.787, -2.649], [-1.188, -0.594, -1.157]]}

Angles: C1–C2–C3 179°, C2–C3–C4 179°, C3–C4–C5 114°, C4–C5–C6 124°, C5–C6–Br7 122°

C5=C6 E: C4 and Br7 on opposite sides

# OC/C(=N/O)c1cccs1

{"atoms": ["O", "C", "C", "N", "O", "C", "C", "C", "C", "S", "H", "H", "H", "H", "H", "H", "H"],
 "positions": [[1.058, -2.345, 2.019], [0.929, -1.632, 0.817], [0.014, -0.435, 0.926], [-0.491, -0.266, 2.093], [-1.331, 0.842, 2.169], [-0.191, 0.374, -0.266], [0.406, 0.123, -1.485], [0.046, 1.055, -2.483], [-0.821, 2.002, -2.009], [-1.2, 1.772, -0.365], [0.517, -1.886, 2.672], [0.538, -2.295, 0.04], [1.914, -1.287, 0.489], [-1.619, 0.827, 3.085], [1.079, -0.704, -1.654], [0.408, 1.028, -3.498], [-1.255, 2.827, -2.549]]}

Angles: O1–C2–C3 113°, C2–C3–N4 114°, C2–C3–C6 118°, N4–C3–C6 128°, C3–N4–O5 113°, C3–C6–C7 124°, C3–C6–S10 125°, C7–C6–S10 110°, C6–C7–C8 113°, C7–C8–C9 112°, C8–C9–S10 112°, C6–S10–C9 92°

C3=N4 Z: C6 and O5 on the same side